Calculated geometry (gas phase, Å, at the energy minimum)

24
C10H12OS
C 1.36 -2.53 -2.04
H -1.23 -2.96 0.20
H -1.06 3.37 -1.63
C 0.65 1.01 3.18
C -0.51 -1.10 -0.41
H 1.31 0.29 1.32
C 2.16 -1.88 -2.66
S -1.69 -0.18 0.51
H -1.35 1.80 1.70
C -0.30 2.02 -0.16
H -2.31 2.60 -0.62
O 0.75 1.83 -0.74
H 0.89 -4.00 -0.64
H 0.19 -0.53 -1.01
C -0.66 1.23 1.08
C 0.37 -3.28 -1.28
H -0.13 1.52 3.74
H -1.31 3.88 0.06
C -1.31 3.03 -0.63
H -0.24 -3.87 -1.96
H 1.52 0.68 3.73
C 0.53 0.79 1.88
C -0.52 -2.43 -0.42
H 2.87 -1.30 -3.21
SMILES: C#CC/C=C/S[C@@H](C=C)C(C)=O

23
C7H13NOS
H -0.07 0.18 3.22
C -1.11 -0.45 -0.91
H -1.88 -1.11 -3.51
C 1.71 -0.92 2.48
H -2.28 1.33 -1.37
H -0.14 2.28 -0.34
H 0.90 -1.52 0.01
C 1.24 0.04 1.43
O -1.30 -1.60 -0.53
H 1.56 1.06 1.54
C 0.27 -0.49 2.44
C 0.26 1.59 -1.09
C 1.13 -0.46 0.01
N 0.06 0.20 -0.73
H 2.34 -0.54 3.28
S -2.00 0.22 -3.43
H 1.94 -1.93 2.17
C -2.22 0.28 -1.63
H -3.16 -0.21 -1.36
H 1.34 1.77 -1.17
H -0.18 1.81 -2.06
H -0.46 -1.20 2.09
H 2.06 -0.30 -0.53
SMILES: CN(CC1CC1)C(=O)CS

23
C7H12ClNO2
H 2.70 3.00 -0.51
C 2.23 0.90 -0.42
H -2.71 0.62 1.14
H 2.37 0.06 0.26
O 0.68 -0.88 -2.09
H -0.87 -2.46 1.65
H 2.73 0.62 -1.35
H -0.09 -2.44 0.06
C -1.37 -0.38 -0.91
H -1.82 -2.83 0.19
H 2.32 2.43 1.11
C 0.06 -0.17 -1.33
C 0.76 1.04 -0.69
H -1.85 -1.11 -1.57
C -1.01 -2.20 0.60
C -2.54 -0.45 1.19
H -1.89 0.58 -0.99
Cl 4.54 1.97 0.50
O 0.12 2.05 -0.48
H -3.41 -0.97 0.76
C 2.80 2.17 0.17
N -1.31 -0.78 0.48
H -2.44 -0.75 2.23
SMILES: CN(C)CC(=O)C(=O)CCCl

31
C8H11F3N4O4S
H 1.45 1.22 -0.44
H 1.33 -1.76 2.21
H 0.14 -0.60 -1.26
H 2.97 -2.00 1.63
F -0.50 1.71 -2.10
H 2.37 -1.15 -0.60
N -3.50 0.02 -3.33
C -2.68 -0.45 -1.46
H 0.41 0.71 2.36
N -2.37 -0.48 -0.14
O -2.10 -1.28 -2.31
N -3.54 0.37 -2.00
H 3.24 0.42 1.24
C 2.08 -1.37 1.52
S -1.10 -1.30 0.55
O -0.48 1.71 0.13
H 2.75 0.15 2.90
H 1.33 -2.51 -0.18
C 2.41 0.07 1.87
C 0.37 -0.58 -0.19
C -0.54 2.45 -0.99
H 1.46 2.02 1.83
C 1.20 0.98 1.66
H -2.69 0.32 0.39
N -2.71 -0.90 -3.58
F 0.47 3.32 -1.08
O -1.20 -0.96 1.93
O -1.17 -2.64 0.09
C 1.58 -1.48 0.08
F -1.67 3.12 -0.98
C 0.68 0.86 0.25
SMILES: O=S(=O)(Nc1nnno1)[C@@H]1CCCC[C@@H]1OC(F)(F)F

31
C8H11F3N4O4S
H 1.74 0.40 0.10
O 0.71 -1.42 0.02
F 1.60 -3.28 -0.58
N -3.17 -2.44 -1.53
S -0.32 0.94 -1.84
C -1.45 -1.46 -2.22
C 1.85 -2.00 -0.36
C 0.79 -0.06 2.01
O -1.48 1.66 -2.22
O 0.99 1.34 -2.22
H -1.39 1.59 2.38
C 0.74 1.35 2.58
H 1.67 -0.59 2.36
F 2.33 -1.48 -1.50
N -0.45 -0.59 -2.50
H 0.71 1.30 3.67
H 0.43 2.71 0.19
N -2.51 -1.24 -1.48
N -2.60 -3.30 -2.22
H -1.30 0.18 0.14
O -1.38 -2.67 -2.72
C -0.38 0.73 -0.06
C -0.45 2.14 0.53
H -0.09 -0.62 2.32
F 2.83 -1.90 0.54
H 1.65 1.90 2.32
H -1.33 2.64 0.13
C -0.48 2.09 2.05
H -0.51 3.11 2.44
C 0.81 -0.04 0.49
H 0.44 -0.99 -2.80
SMILES: O=S(=O)(Nc1nnno1)[C@@H]1CCCC[C@H]1OC(F)(F)F